Reaction thermochemistry (computed, isolated molecules, 298.15 K, from a machine-learned potential, ±0.03 eV)

| reaction | type | reaction enthalpy (eV) | ΔG (eV) |
| --- | --- | --- | --- |
| O=C(NCCl)c1cccc(CO)c1 → O=Cc1cccc(C(=O)NCCl)c1 + hydrogen, [H][H] | loss of hydrogen from the alcohol | 0.619 | 0.258 |
| O=C(NCCl)c1cccc(CO)c1 + chlorine, ClCl → O=C(NC(Cl)Cl)c1cccc(CO)c1 + hydrogen chloride, Cl | chlorination of a saturated carbon | -1.125 | -1.097 |
| O=C(NCCl)c1cccc(CO)c1 + chlorine, ClCl → O=C(NCCl)c1cccc(C(O)Cl)c1 + hydrogen chloride, Cl | chlorination of a saturated carbon | -1.421 | -1.377 |
| O=C(NCCl)c1cccc(CO)c1 + nitric acid, O[N+](=O)[O-] → O=C(NCCl)c1cc(CO)ccc1[N+](=O)[O-] + water, O | nitration of the aromatic ring with nitric acid | -1.063 | -1.004 |
| O=C(NCCl)c1cccc(CO)c1 + water, O → O=C(NCO)c1cccc(CO)c1 + hydrogen chloride, Cl | exchange of chlorine for hydroxyl | 0.020 | 0.052 |
| O=C(NCCl)c1cccc(CO)c1 + methane, C → Cc1cccc(CO)c1 + O=CNCCl | exchange of groups with methane | 0.420 | 0.273 |
| O=C(NCCl)c1cccc(CO)c1 + chlorine, ClCl → O=C(NCCl)c1ccc(Cl)c(CO)c1 + hydrogen chloride, Cl | chlorination of the aromatic ring | -1.295 | -1.258 |
| O=C(NCCl)c1cccc(CO)c1 + nitric acid, O[N+](=O)[O-] → O=C(NCCl)c1ccc([N+](=O)[O-])c(CO)c1 + water, O | nitration of the aromatic ring with nitric acid | -1.222 | -1.125 |
| O=C(NCCl)c1cccc(S)c1 + chlorine, ClCl → O=C(NCCl)c1cc(S)cc(Cl)c1 + hydrogen chloride, Cl | chlorination of the aromatic ring | -1.234 | -1.209 |
| O=C(NCCl)c1cccc(S)c1 + chlorine, ClCl → O=C(NCCl)c1cc(S)ccc1Cl + hydrogen chloride, Cl | chlorination of the aromatic ring | -1.149 | -1.121 |
| O=C(NCCl)c1cccc(S)c1 + methane, C → Cc1cccc(S)c1 + O=CNCCl | exchange of groups with methane | 0.403 | 0.253 |
| O=C(NCCl)c1cccc(S)c1 + nitric acid, O[N+](=O)[O-] → O=C(NCCl)c1cc(S)ccc1[N+](=O)[O-] + water, O | nitration of the aromatic ring with nitric acid | -1.066 | -1.001 |
| O=C(NCCl)c1cccc(S)c1 + water, O → NCCl + O=C(O)c1cccc(S)c1 | hydrolysis of the C(=O)-N bond | 0.033 | -0.032 |
| O=C(NCCl)c1cccc(S)c1 + chlorine, ClCl → O=C(NC(Cl)Cl)c1cccc(S)c1 + hydrogen chloride, Cl | chlorination of a saturated carbon | -1.126 | -1.093 |
| O=C(NCCl)c1cccc(S)c1 + nitric acid, O[N+](=O)[O-] → O=C(NCCl)c1ccc([N+](=O)[O-])c(S)c1 + water, O | nitration of the aromatic ring with nitric acid | -1.112 | -1.029 |
| O=C(NCCl)c1cccc(S)c1 + water, O → O=C(NCO)c1cccc(S)c1 + hydrogen chloride, Cl | exchange of chlorine for hydroxyl | 0.016 | 0.051 |
| O=C(NCCl)c1cccc([N+](=O)[O-])c1 + water, O → O=C(NCO)c1cccc([N+](=O)[O-])c1 + hydrogen chloride, Cl | exchange of chlorine for hydroxyl | 0.007 | 0.041 |
| O=C(NCCl)c1cccc([N+](=O)[O-])c1 + chlorine, ClCl → O=C(NC(Cl)Cl)c1cccc([N+](=O)[O-])c1 + hydrogen chloride, Cl | chlorination of a saturated carbon | -1.110 | -1.079 |
| O=C(NCCl)c1cccc([N+](=O)[O-])c1 + nitric acid, O[N+](=O)[O-] → O=C(NCCl)c1cc([N+](=O)[O-])ccc1[N+](=O)[O-] + water, O | nitration of the aromatic ring with nitric acid | -0.947 | -0.884 |
| O=C(NCCl)c1cccc([N+](=O)[O-])c1 + water, O → NCCl + O=C(O)c1cccc([N+](=O)[O-])c1 | hydrolysis of the C(=O)-N bond | 0.033 | -0.028 |
| O=C(NCCl)c1cccc([N+](=O)[O-])c1 + nitric acid, O[N+](=O)[O-] → O=C(NCCl)c1ccc([N+](=O)[O-])c([N+](=O)[O-])c1 + water, O | nitration of the aromatic ring with nitric acid | -0.770 | -0.703 |
| O=C(NCCl)c1cccc([N+](=O)[O-])c1 + chlorine, ClCl → O=C(NCCl)c1cc([N+](=O)[O-])ccc1Cl + hydrogen chloride, Cl | chlorination of the aromatic ring | -1.111 | -1.077 |
| O=C(NCCl)c1cccc([N+](=O)[O-])c1 + 3 hydrogen, [H][H] → Nc1cccc(C(=O)NCCl)c1 + 2 water, O | reduction of the nitro group with hydrogen | -4.825 | -4.687 |
| O=C(NCCl)c1cccc([N+](=O)[O-])c1 + methane, C → Cc1cccc([N+](=O)[O-])c1 + O=CNCCl | exchange of groups with methane | 0.345 | 0.201 |
| O=C(NCF)c1cccc(-c2ccccc2)c1 + water, O → NCF + O=C(O)c1cccc(-c2ccccc2)c1 | hydrolysis of the C(=O)-N bond | 0.003 | -0.054 |
| O=C(NCF)c1cccc(-c2ccccc2)c1 + nitric acid, O[N+](=O)[O-] → O=C(NCF)c1cccc(-c2cccc([N+](=O)[O-])c2)c1 + water, O | nitration of the aromatic ring with nitric acid | -1.317 | -1.241 |
| O=C(NCF)c1cccc(-c2ccccc2)c1 + chlorine, ClCl → O=C(NCF)c1cccc(-c2ccccc2Cl)c1 + hydrogen chloride, Cl | chlorination of the aromatic ring | -1.206 | -1.173 |
| O=C(NCF)c1cccc(-c2ccccc2)c1 + nitric acid, O[N+](=O)[O-] → O=C(NCF)c1cc(-c2ccccc2)ccc1[N+](=O)[O-] + water, O | nitration of the aromatic ring with nitric acid | -1.092 | -1.019 |
| O=C(NCF)c1cccc(-c2ccccc2)c1 + chlorine, ClCl → O=C(NCF)c1cc(-c2ccccc2)ccc1Cl + hydrogen chloride, Cl | chlorination of the aromatic ring | -1.144 | -1.113 |
| O=C(NCF)c1cccc(-c2ccccc2)c1 + chlorine, ClCl → O=C(NC(F)Cl)c1cccc(-c2ccccc2)c1 + hydrogen chloride, Cl | chlorination of a saturated carbon | -1.273 | -1.240 |
| O=C(NCF)c1cccc(-c2ccccc2)c1 + methane, C → Cc1cccc(-c2ccccc2)c1 + O=CNCF | exchange of groups with methane | 0.380 | 0.236 |